Isomers of C17H25NO3Si (computed, isolated molecules, 298.15 K, ±0.9 kcal/mol)

{"isomer": "C[Si](C)(COC(=O)c1ccccc1)[C@H]1C[C@@H]2OCC[C@@H]2CN1", "enthalpy_above_the_lowest_of_these_kcal_per_mol": 0.0}
{"isomer": "C#Cc1cc(C)cc2c1[C@H]([Si@@](C)(CCCO)CNO)COC2", "enthalpy_above_the_lowest_of_these_kcal_per_mol": 80.5}